Bond lengths and angles, calculated (gas phase, atoms numbered as in the SMILES, hydrogens last)

NN[C@]1([N+](=O)[O-])CCS[C@H](F)C1:

bond	length (Å)
N1-N2	1.420
N2-C3	1.417
C3-N4	1.571
N4=O5	1.217
N4-O6	1.223
C3-C7	1.521
C7-C8	1.519
C8-S9	1.809
S9-C10	1.788
C10-F11	1.389
C10-C12	1.518
C12-C3	1.526
N1-H13	1.009
N1-H14	1.014
N2-H15	1.012
C7-H16	1.087
C7-H17	1.089
C8-H18	1.088
C8-H19	1.088
C10-H20	1.090
C12-H21	1.089
C12-H22	1.093

angle	value (degrees)
N1-N2-C3	112.4
N2-C3-N4	109.7
N2-C3-C7	112.0
N2-C3-C12	110.8
N4-C3-C7	107.7
N4-C3-C12	103.1
C7-C3-C12	113.1
C3-N4-O5	118.4
C3-N4-O6	116.5
O5-N4-O6	125.1
C3-C7-C8	110.1
C7-C8-S9	112.7
C8-S9-C10	99.9
S9-C10-F11	111.9

NN[C@]1([N+](=O)[O-])CCS[C@@H](F)C1:

bond	length (Å)
N1-N2	1.425
N2-C3	1.435
C3-N4	1.562
N4=O5	1.214
N4-O6	1.224
C3-C7	1.520
C7-C8	1.521
C8-S9	1.809
S9-C10	1.788
C10-F11	1.391
C10-C12	1.515
C12-C3	1.524
N1-H13	1.015
N1-H14	1.009
N2-H15	1.014
C7-H16	1.088
C7-H17	1.090
C8-H18	1.085
C8-H19	1.089
C10-H20	1.089
C12-H21	1.089
C12-H22	1.091

angle	value (degrees)
N1-N2-C3	111.3
N2-C3-N4	106.8
N2-C3-C7	110.9
N2-C3-C12	107.1
N4-C3-C7	109.9
N4-C3-C12	107.4
C7-C3-C12	114.4
C3-N4-O5	119.6
C3-N4-O6	115.3
O5-N4-O6	125.0
C3-C7-C8	115.4
C7-C8-S9	113.1
C8-S9-C10	97.8
S9-C10-F11	111.1

NN[C@]1([N+](=O)[O-])SCN[C@]1(NCOC(F)(F)F)Oc1cnsn1:

bond	length (Å)
N1-N2	1.426
N2-C3	1.413
C3-N4	1.571
N4=O5	1.213
N4-O6	1.222
C3-S7	1.795
S7-C8	1.826
C8-N9	1.450
N9-C10	1.423
C10-N11	1.425
N11-C12	1.405
C12-O13	1.468
O13-C14	1.331
C14-F15	1.344
C14-F16	1.341
C14-F17	1.322
C10-O18	1.460
O18-C19	1.350
C19:C20	1.424
C20:N21	1.315
N21:S22	1.632
S22:N23	1.631
C10-C3	1.569
N23:C19	1.318
N1-H24	1.010
N1-H25	1.014
N2-H26	1.013
C8-H27	1.088
C8-H28	1.086
N9-H29	1.011
N11-H30	1.010
C12-H31	1.086
C12-H32	1.085
C20-H33	1.078

angle	value (degrees)
N1-N2-C3	112.0
N2-C3-N4	110.8
N2-C3-S7	110.6
N2-C3-C10	114.0
N4-C3-S7	107.5
N4-C3-C10	107.9
S7-C3-C10	105.7
C3-N4-O5	117.8
C3-N4-O6	116.5
O5-N4-O6	125.6
C3-S7-C8	90.2
S7-C8-N9	108.1
C8-N9-C10	115.7
N9-C10-N11	112.6

NN[C@]12[C@H](C[C@H](CCO)OC[C@@H]1C(N)=O)C[C@@H]2C(=O)O:

bond	length (Å)
N1-N2	1.429
N2-C3	1.445
C3-C4	1.558
C4-C5	1.521
C5-C6	1.542
C6-C7	1.519
C7-C8	1.511
C8-O9	1.426
C6-O10	1.421
O10-C11	1.406
C11-C12	1.540
C12-C13	1.520
C13-N14	1.357
C13=O15	1.222
C4-C16	1.543
C16-C17	1.546
C17-C18	1.490
C18=O19	1.211
C18-O20	1.348
C12-C3	1.529
C17-C3	1.596
N1-H21	1.014
N1-H22	1.010
N2-H23	1.014
C4-H24	1.088
C5-H25	1.092
C5-H26	1.093
C6-H27	1.096
C7-H28	1.091
C7-H29	1.093
C8-H30	1.091
C8-H31	1.093
O9-H32	0.958
C11-H33	1.086
C11-H34	1.097
C12-H35	1.088
N14-H36	1.005
N14-H37	1.004
C16-H38	1.089
C16-H39	1.086
C17-H40	1.085
O20-H41	0.966

angle	value (degrees)
N1-N2-C3	112.2
N2-C3-C4	113.2
N2-C3-C12	108.5
N2-C3-C17	115.0
C4-C3-C12	113.2
C4-C3-C17	89.1
C12-C3-C17	116.8
C3-C4-C5	116.3
C3-C4-C16	90.4
C5-C4-C16	113.6
C4-C5-C6	113.4
C5-C6-C7	111.2
C5-C6-O10	111.9
C7-C6-O10	105.8

NN[C@]12[C@H](C(=O)CC=O)NC[C@@H](N)CC[C@]1(Cl)NC[C@H]2O:

bond	length (Å)
N1-N2	1.424
N2-C3	1.468
C3-C4	1.543
C4-C5	1.525
C5=O6	1.211
C5-C7	1.519
C7-C8	1.515
C8=O9	1.206
C4-N10	1.465
N10-C11	1.460
C11-C12	1.530
C12-N13	1.465
C12-C14	1.528
C14-C15	1.527
C15-C16	1.517
C16-Cl17	1.965
C16-N18	1.387
N18-C19	1.459
C19-C20	1.533
C20-O21	1.421
C16-C3	1.557
C20-C3	1.552
N1-H22	1.015
N1-H23	1.009
N2-H24	1.014
C4-H25	1.091
C7-H26	1.088
C7-H27	1.091
C8-H28	1.099
N10-H29	1.008
C11-H30	1.095
C11-H31	1.091
C12-H32	1.098
N13-H33	1.012
N13-H34	1.011
C14-H35	1.093
C14-H36	1.090
C15-H37	1.092
C15-H38	1.091
N18-H39	1.007
C19-H40	1.088
C19-H41	1.092
C20-H42	1.080
O21-H43	0.967

angle	value (degrees)
N1-N2-C3	115.2
N2-C3-C4	110.2
N2-C3-C16	105.4
N2-C3-C20	112.8
C4-C3-C16	116.1
C4-C3-C20	111.0
C16-C3-C20	101.0
C3-C4-C5	110.5
C3-C4-N10	112.2
C5-C4-N10	105.9
C4-C5-O6	122.1
C4-C5-C7	116.0
O6-C5-C7	121.6
C5-C7-C8	111.7

NN[C@]12[C@@H](O)CN[C@]1(Cl)CC[C@H](N)CN[C@H]2C(=O)CC=O:

bond	length (Å)
N1-N2	1.438
N2-C3	1.477
C3-C4	1.548
C4-O5	1.414
C4-C6	1.543
C6-N7	1.465
N7-C8	1.450
C8-Cl9	1.823
C8-C10	1.527
C10-C11	1.528
C11-C12	1.533
C12-N13	1.474
C12-C14	1.530
C14-N15	1.443
N15-C16	1.443
C16-C17	1.533
C17=O18	1.210
C17-C19	1.511
C19-C20	1.505
C20=O21	1.209
C8-C3	1.568
C16-C3	1.567
N1-H22	1.010
N1-H23	1.016
N2-H24	1.020
C4-H25	1.085
O5-H26	0.964
C6-H27	1.087
C6-H28	1.090
N7-H29	1.013
C10-H30	1.093
C10-H31	1.091
C11-H32	1.090
C11-H33	1.093
C12-H34	1.096
N13-H35	1.014
N13-H36	1.014
C14-H37	1.090
C14-H38	1.102
N15-H39	1.011
C16-H40	1.095
C19-H41	1.090
C19-H42	1.089
C20-H43	1.104

angle	value (degrees)
N1-N2-C3	110.5
N2-C3-C4	105.7
N2-C3-C8	103.6
N2-C3-C16	111.0
C4-C3-C8	101.1
C4-C3-C16	117.3
C8-C3-C16	116.7
C3-C4-O5	114.2
C3-C4-C6	104.1
O5-C4-C6	113.0
C4-C6-N7	108.0
C6-N7-C8	106.5
N7-C8-Cl9	104.8
N7-C8-C10	107.5